Geometry, calculated (gas phase, Å, at the energy minimum)

19
C6H10O3
C 0.194 -2.862 -0.076
C 0.571 1.250 -0.496
C -0.658 -0.882 1.938
C -0.488 0.719 0.114
O -1.657 -0.818 2.608
H -0.160 3.250 -0.348
O 0.819 2.978 -2.166
H 0.060 2.589 -2.605
H 0.345 -1.015 2.385
H 0.061 -3.212 0.952
H 1.065 -3.344 -0.506
H -0.694 -3.128 -0.654
O 0.426 -1.467 -0.127
C 0.692 2.714 -0.775
C -0.643 -0.740 0.420
H 1.372 0.610 -0.841
H -1.300 1.348 0.461
H -1.606 -1.102 0.041
H 1.600 3.113 -0.325
SMILES: CO[C@@H](C=O)/C=C/CO

16
C5H8O3
H 1.219 0.296 0.687
O 2.148 -0.860 -1.839
H -0.673 -0.162 -1.705
C 1.750 -1.171 -0.746
H -0.190 -0.214 2.489
C -0.786 -0.833 1.811
C -0.453 1.667 -0.688
C 0.686 -0.401 0.020
C -0.218 0.370 -0.878
O 0.028 -1.386 0.798
H -0.003 2.222 0.124
H -1.210 -1.665 2.364
H -1.589 -0.224 1.392
H -1.601 1.949 -2.175
O -1.248 2.463 -1.444
H 2.140 -2.052 -0.209
SMILES: CO[C@@H](C=O)/C=C/O